Tautomers, computed (gas phase, 298.15 K, ±0.3 to 0.9 kcal/mol)

tautomer A,tautomer B,ΔH (A to B) (kcal/mol),ΔG (A to B) (kcal/mol)
O=C(C=CCC1CC1)CC1CC1,OC(=CC=CC1CC1)CC1CC1,6.8,7.0
O=C(C=CCC1CC1)CC1CC1,OC(C=CCC1CC1)=CC1CC1,7.2,7.4
O=C(C=CCC1CC1)CC1CC1,O=C(CC=CC1CC1)CC1CC1,0.3,0.1
O=C(C=CCC1CC1)CC1CC1,OC(=CC1CC1)CC=CC1CC1,10.3,10.5
C=Cc1c(SC)ccc(C(C)=O)c1C=Nc1cc(O)ncn1,C=Cc1c(SC)ccc(C(C)=O)c1C=Nc1cc(=O)[nH]cn1,0.0,-0.3
C=Cc1c(SC)ccc(C(C)=O)c1C=Nc1cc(O)ncn1,C=Cc1c(SC)ccc(C(=C)O)c1C=Nc1cc(=O)nc[nH]1,19.2,19.4
C=Cc1c(SC)ccc(C(C)=O)c1C=Nc1cc(O)ncn1,C=Cc1c(SC)ccc(C(=C)O)c1C=Nc1cc(=O)[nH]cn1,10.6,11.1
C=Cc1c(SC)ccc(C(C)=O)c1C=Nc1cc(O)ncn1,C=Cc1c(SC)ccc(C(=C)O)c1C=Nc1cc(O)ncn1,9.2,10.0
CC(=O)Nc1ccc2cc(Cl)oc2c1,CC(O)=Nc1ccc2cc(Cl)oc2c1,10.0,10.5
CC(=O)Nc1ccc2cc(Cl)oc2c1,C=C(O)Nc1ccc2cc(Cl)oc2c1,24.3,25.0
C=C(C)C(C)C=O,C=C(C)C(C)=CO,4.3,4.9
C=CC1CCC(=O)C(C(F)(F)F)C1,C=CC1CCC(O)=C(C(F)(F)F)C1,6.4,6.5
C=CC1CCC(=O)C(C(F)(F)F)C1,C=CC1CC=C(O)C(C(F)(F)F)C1,8.8,8.9
c1cc2ncnc(CCCC3CCCCCC3)c2cn1,C1=Cc2ncnc(=CCCC3CCCCCC3)c2=CN1,24.9,24.5
c1cc2ncnc(CCCC3CCCCCC3)c2cn1,C1=Nc2ccncc2C(=CCCC2CCCCCC2)N1,9.2,8.7
c1cc2ncnc(CCCC3CCCCCC3)c2cn1,C1=NC(=CCCC2CCCCCC2)c2cnccc2N1,11.7,11.3
CC(=O)Nc1cccc(C(=O)OCCl)c1,C=C(O)Nc1cccc(C(=O)OCCl)c1,24.1,24.6
CC(=O)Nc1cccc(C(=O)OCCl)c1,CC(O)=Nc1cccc(C(=O)OCCl)c1,9.6,10.1
COc1ccc(C2COC(=O)C2)cc1,COc1ccc(C2C=C(O)OC2)cc1,23.7,23.4
C=CCC(=O)CC(O)C(C)=O,C=CC=C(O)CC(O)C(C)=O,5.6,6.1
C=CCC(=O)CC(O)C(C)=O,C=C(O)C(=O)CC(O)=CCC,4.3,5.0
C=CCC(=O)CC(O)C(C)=O,C=CC=C(O)CC(=O)C(C)O,6.0,6.7
C=CCC(=O)CC(O)C(C)=O,CC=CC(O)=CC(O)=C(C)O,8.5,8.5
CON1CCC(Cl)CC1=O,CON1CCC(Cl)C=C1O,16.3,16.4
C=CC1=CC1C=O,C=CC1=CC1=CO,19.3,19.0
C=CC1=CC1C=O,CC=C1C=C1C=O,11.7,11.2
C=CC1=CCCC1C(=O)OC,C=CC1=CCCC1=C(O)OC,25.8,25.6